Calculated electron affinities of radicals (gas phase, 298.15 K, machine-learned potential, ±0.02 eV):

radical                     anion                        electron affinity (eV)
N#C[N]C(OC(F)(F)F)C(=O)O    N#C[N-]C(OC(F)(F)F)C(=O)O    4.154
N#CN[C](OC(F)(F)F)C(=O)O    N#CN[C-](OC(F)(F)F)C(=O)O    2.697
N#CNC(OC(F)(F)F)C([O])=O    N#CNC(OC(F)(F)F)C(=O)[O-]    4.885
[O]C(=O)CC(O)(O)CC(F)(F)F   O=C([O-])CC(O)(O)CC(F)(F)F   4.390
O=C(O)[CH]C(O)(O)CC(F)(F)F  O=C(O)[CH-]C(O)(O)CC(F)(F)F  2.767
[O]C(O)(CC(=O)O)CC(F)(F)F   O=C(O)CC([O-])(O)CC(F)(F)F   3.691
CN(C)[C]1CC(C(N)=O)CCC1=O   CN(C)[C-]1CC(C(N)=O)CCC1=O   1.521
CN(C)C1C[C](C(N)=O)CCC1=O   CN(C)C1C[C-](C(N)=O)CCC1=O   1.763
CN(C)C1CC(C([NH])=O)CCC1=O  CN(C)C1CC(C([NH-])=O)CCC1=O  3.088
CN(C)C1CC(C(N)=O)C[CH]C1=O  CN(C)C1CC(C(N)=O)C[CH-]C1=O  2.093
COC(=O)[CH]OC(=O)CC1CC1     COC(=O)[CH-]OC(=O)CC1CC1     1.887
COC(=O)COC(=O)[CH]C1CC1     COC(=O)COC(=O)[CH-]C1CC1     1.736